Tautomers, calculated (isolated molecules, 298.15 K, ±0.03 eV)

| tautomer A | tautomer B | ΔH (A to B) (eV) | ΔG (A to B) (eV) | B at equilibrium (%) |
| --- | --- | --- | --- | --- |
| Nc1cc(C(=O)Nc2ccccn2)ccn1 | N=c1cc(C(=O)Nc2ccccn2)cc[nH]1 | 0.616 | 0.616 | <1 |
| Nc1cc(C(=O)Nc2ccccn2)ccn1 | N=c1cc(C(=O)N=c2cccc[nH]2)cc[nH]1 | 0.845 | 0.868 | <1 |
| Nc1cc(C(=O)Nc2ccccn2)ccn1 | Nc1cc(C(=O)N=c2cccc[nH]2)ccn1 | 0.270 | 0.296 | <1 |
| Nc1cc(C(=O)Nc2ccccn2)ccn1 | N=c1cc(C(O)=Nc2ccccn2)cc[nH]1 | 0.786 | 0.809 | <1 |